Proton affinities, calculated (gas phase, 298.15 K, machine-learned potential, ±0.6 kcal/mol)

N#CCCOP(=O)(O)OP(=O)(O)O:

{"ion_formed": "N#CCCOP(=O)(O)OP(O)(O)=[OH+]", "atom": "O", "proton_affinity_kcal_per_mol": 212.1}
{"ion_formed": "N#CCCOP(O)(=[OH+])OP(=O)(O)O", "atom": "O", "proton_affinity_kcal_per_mol": 207.8}
{"ion_formed": "[NH+]#CCCOP(=O)(O)OP(=O)(O)O", "atom": "N", "proton_affinity_kcal_per_mol": 186.2}
{"ion_formed": "N#CCC[OH+]P(=O)(O)OP(=O)(O)O", "atom": "O", "proton_affinity_kcal_per_mol": 173.3}
{"ion_formed": "N#CCCOP(=O)(O)[OH+]P(=O)(O)O", "atom": "O", "proton_affinity_kcal_per_mol": 172.0}

N#CCOP(=O)(O)OP(=O)(O)O:

{"ion_formed": "N#CCOP(=O)(O)OP(O)(O)=[OH+]", "atom": "O", "proton_affinity_kcal_per_mol": 208.9}
{"ion_formed": "N#CCOP(O)(=[OH+])OP(=O)(O)O", "atom": "O", "proton_affinity_kcal_per_mol": 199.0}
{"ion_formed": "N#CCOP(=O)(O)OP(=O)(O)[OH2+]", "atom": "O", "proton_affinity_kcal_per_mol": 179.5}
{"ion_formed": "N#CCOP(=O)(O)[OH+]P(=O)(O)O", "atom": "O", "proton_affinity_kcal_per_mol": 167.1}

NC(=O)COP(=O)(O)OP(=O)(O)O:

{"ion_formed": "NC(=O)COP(=O)(O)OP(O)(O)=[OH+]", "atom": "O", "proton_affinity_kcal_per_mol": 212.5}
{"ion_formed": "NC(=[OH+])COP(=O)(O)OP(=O)(O)O", "atom": "O", "proton_affinity_kcal_per_mol": 210.6}
{"ion_formed": "NC(=O)COP(O)(=[OH+])OP(=O)(O)O", "atom": "O", "proton_affinity_kcal_per_mol": 210.5}

NCCOP(=O)(O)OP(=O)(O)O:

{"ion_formed": "[NH3+]CCOP(=O)(O)OP(=O)(O)O", "atom": "N", "proton_affinity_kcal_per_mol": 225.5}

NCOP(=O)(O)OP(=O)(O)O:

{"ion_formed": "[NH3+]COP(=O)(O)OP(=O)(O)O", "atom": "N", "proton_affinity_kcal_per_mol": 218.0}
{"ion_formed": "NCOP(O)(=[OH+])OP(=O)(O)O", "atom": "O", "proton_affinity_kcal_per_mol": 209.8}

O=C(O)CCOP(=O)(O)OP(=O)(O)O:

{"ion_formed": "O=C(O)CCOP(=O)(O)OP(O)(O)=[OH+]", "atom": "O", "proton_affinity_kcal_per_mol": 216.4}
{"ion_formed": "O=C(O)CCOP(O)(=[OH+])OP(=O)(O)O", "atom": "O", "proton_affinity_kcal_per_mol": 214.7}
{"ion_formed": "O=P(O)(O)OP(=O)(O)OCCC(O)=[OH+]", "atom": "O", "proton_affinity_kcal_per_mol": 211.3}

O=CCOP(=O)(O)OP(=O)(O)O:

{"ion_formed": "O=CCOP(=O)(O)OP(O)(O)=[OH+]", "atom": "O", "proton_affinity_kcal_per_mol": 209.4}
{"ion_formed": "O=CCOP(O)(=[OH+])OP(=O)(O)O", "atom": "O", "proton_affinity_kcal_per_mol": 205.9}

O=P(O)(O)OP(=O)(O)OCC(F)(F)F:

{"ion_formed": "O=P(O)(OCC(F)(F)F)OP(O)(O)=[OH+]", "atom": "O", "proton_affinity_kcal_per_mol": 202.8}
{"ion_formed": "O=P(O)(O)OP(O)(=[OH+])OCC(F)(F)F", "atom": "O", "proton_affinity_kcal_per_mol": 199.3}
{"ion_formed": "O=P(O)(O)[OH+]P(=O)(O)OCC(F)(F)F", "atom": "O", "proton_affinity_kcal_per_mol": 166.2}